Computed positions (Å), a relaxed molecule. Atoms in the order of the SMILES, hydrogens last

atom	x (Å)	y (Å)	z (Å)
C1	-5.20	-1.57	3.36
O2	-4.91	-0.37	2.63
C3	-3.96	-0.52	1.69
O4	-3.39	-1.54	1.45
C5	-3.76	0.80	0.97
O6	-2.67	0.73	0.08
C7	-1.46	0.71	0.68
O8	-1.32	0.82	1.87
C9	-0.39	0.56	-0.31
C10	0.89	0.53	0.09
C11	2.07	0.38	-0.76
C12	2.00	0.21	-2.15
C13	3.15	0.07	-2.91
C14	4.41	0.11	-2.31
N15	5.56	0.03	-3.08
C16	4.49	0.28	-0.93
C17	3.34	0.41	-0.17
H18	-5.99	-1.30	4.05
H19	-4.31	-1.90	3.90
H20	-5.52	-2.36	2.69
H21	-3.62	1.59	1.71
H22	-4.64	1.01	0.37
H23	-0.69	0.47	-1.34
H24	1.08	0.62	1.15
H25	1.04	0.17	-2.64
H26	3.07	-0.06	-3.98
H27	5.45	-0.43	-3.97
H28	6.39	-0.28	-2.60
H29	5.46	0.31	-0.45
H30	3.42	0.54	0.90

SMILES: COC(=O)COC(=O)/C=C/c1ccc(N)cc1